## Geometry and vibrations, calculated (isolated molecules, Å, at the energy minimum)

### CC(C)/C=C\c1cnnnc1Cc1cccc2c(CCF)n[nH]c12, C18H20FN5

Frequencies (harmonic, cm-1): 14, 28, 30, 47, 53, 62, 78, 94, 109, 122, 154, 175, 188, 221, 224, 235, 242, 258, 290, 311, 336, 358, 362, 390, 434, 457, 479, 506, 511, 517, 551, 560, 566, 604, 624, 661, 695, 702, 714, 733, 763, 772, 782, 807, 834, 873, 877, 891, 910, 919, 936, 939, 952, 969, 975, 978, 980, 995, 1008, 1011, 1056, 1069, 1096, 1105, 1136, 1144, 1150, 1166, 1173, 1193, 1198, 1220, 1236, 1256, 1269, 1278, 1283, 1313, 1337, 1338, 1340, 1353, 1362, 1382, 1402, 1411, 1415, 1420, 1421, 1445, 1448, 1466, 1475, 1482, 1493, 1497, 1509, 1516, 1520, 1536, 1546, 1563, 1597, 1640, 1660, 1693, 3031, 3033, 3050, 3051, 3058, 3062, 3106, 3106, 3110, 3111, 3117, 3120, 3122, 3132, 3164, 3164, 3190, 3196, 3214, 3591
Zero-point energy: 224.7 kcal/mol
Entropy at 298.15 K (vibrations below 60 cm^-1 counted as 60): 648.8 J/(mol K)
Rotational constants (GHz): 0.466, 0.117, 0.108

44
CC(C)/C=C\c1cnnnc1Cc1cccc2c(CCF)n[nH]c12
C 3.929 -3.843 1.263
C 3.302 -3.272 -0.009
C 4.192 -3.561 -1.217
C 3.099 -1.796 0.152
C 1.954 -1.110 0.049
C 0.649 -1.678 -0.320
C 0.458 -2.487 -1.428
N -0.731 -2.981 -1.782
N -1.795 -2.677 -1.068
N -1.698 -1.904 0.001
C -0.519 -1.408 0.394
C -0.550 -0.546 1.625
C -0.739 0.911 1.287
C 0.207 1.874 1.583
C 0.011 3.241 1.289
C -1.148 3.683 0.689
C -2.133 2.731 0.376
C -3.435 2.765 -0.208
C -4.209 3.931 -0.723
C -3.693 4.462 -2.042
F -2.427 5.012 -1.870
N -3.950 1.549 -0.267
N -3.035 0.713 0.275
C -1.915 1.374 0.669
H 3.296 -3.664 2.131
H 4.900 -3.381 1.450
H 4.082 -4.917 1.164
H 2.335 -3.756 -0.159
H 5.166 -3.086 -1.094
H 3.751 -3.186 -2.140
H 4.352 -4.634 -1.324
H 3.991 -1.236 0.418
H 1.961 -0.046 0.255
H 1.280 -2.749 -2.082
H 0.378 -0.669 2.183
H -1.374 -0.894 2.249
H 1.125 1.569 2.070
H 0.789 3.947 1.544
H -1.294 4.726 0.452
H -5.243 3.615 -0.865
H -4.205 4.745 0.004
H -3.606 3.667 -2.782
H -4.338 5.252 -2.425
H -3.168 -0.285 0.234

### CC(C)/C=C\c1ncns1, C7H10N2S

Frequencies (harmonic, cm-1): 39, 54, 118, 161, 228, 232, 261, 301, 335, 402, 473, 564, 584, 643, 662, 718, 789, 795, 847, 895, 931, 937, 955, 978, 1003, 1110, 1139, 1200, 1204, 1224, 1294, 1302, 1330, 1356, 1380, 1403, 1421, 1448, 1493, 1497, 1506, 1512, 1520, 1688, 3031, 3033, 3043, 3106, 3111, 3117, 3121, 3140, 3189, 3230
Zero-point energy: 101.6 kcal/mol
Entropy at 298.15 K (vibrations below 60 cm^-1 counted as 60): 415.0 J/(mol K)
Rotational constants (GHz): 2.633, 0.688, 0.602

20
CC(C)/C=C\c1ncns1
C 2.108 -0.455 0.082
C 0.965 0.317 0.745
C 1.445 1.004 2.020
C -0.172 -0.608 1.056
C -1.263 -0.862 0.319
C -1.622 -0.305 -0.977
N -2.802 -0.538 -1.517
C -2.862 0.074 -2.729
N -1.829 0.750 -3.179
S -0.653 0.653 -2.032
H 1.784 -0.928 -0.844
H 2.939 0.214 -0.143
H 2.473 -1.235 0.751
H 0.623 1.093 0.056
H 2.259 1.694 1.801
H 0.641 1.563 2.496
H 1.813 0.265 2.733
H -0.087 -1.144 1.996
H -2.003 -1.557 0.690
H -3.759 0.004 -3.325

### CC(C)CC#Cc1nnc(F)s1, C8H9FN2S

Frequencies (harmonic, cm-1): 5, 45, 49, 95, 113, 216, 237, 254, 316, 341, 360, 375, 390, 397, 460, 480, 583, 593, 607, 662, 722, 762, 802, 892, 934, 941, 982, 993, 1112, 1120, 1136, 1213, 1242, 1261, 1287, 1318, 1373, 1380, 1413, 1428, 1474, 1488, 1494, 1502, 1513, 1517, 1551, 2300, 3032, 3032, 3034, 3043, 3081, 3107, 3111, 3114, 3118
Zero-point energy: 99.2 kcal/mol
Entropy at 298.15 K (vibrations below 60 cm^-1 counted as 60): 462.8 J/(mol K)
Rotational constants (GHz): 2.412, 0.304, 0.289

21
CC(C)CC#Cc1nnc(F)s1
C -0.548 -1.342 2.085
C -1.313 -1.670 0.811
C -2.400 -0.640 0.538
C -0.362 -1.804 -0.390
C 0.368 -0.572 -0.675
C 0.961 0.464 -0.862
C 1.666 1.662 -1.129
N 2.068 2.503 -0.214
N 2.732 3.580 -0.739
C 2.801 3.503 -2.019
F 3.392 4.419 -2.750
S 2.074 2.128 -2.755
H -0.059 -0.370 2.001
H 0.220 -2.088 2.291
H -1.223 -1.306 2.939
H -1.783 -2.650 0.930
H -3.100 -0.591 1.371
H -1.963 0.351 0.407
H -2.962 -0.885 -0.363
H 0.361 -2.600 -0.199
H -0.928 -2.089 -1.279

### CC(C)CC(=O)[C@H](Cc1cc[nH]c1)[Si](C)(C)c1cnc(NN)nn1, C16H26N6OSi

Frequencies (harmonic, cm-1): 20, 27, 34, 45, 51, 58, 76, 80, 89, 96, 106, 112, 146, 149, 164, 171, 185, 192, 199, 201, 221, 233, 237, 249, 267, 276, 299, 323, 344, 359, 375, 382, 394, 418, 476, 496, 508, 558, 576, 588, 611, 642, 651, 660, 688, 702, 710, 716, 749, 757, 763, 789, 795, 822, 838, 850, 856, 863, 880, 896, 904, 917, 934, 944, 969, 977, 980, 983, 984, 1030, 1061, 1081, 1087, 1088, 1092, 1100, 1154, 1160, 1164, 1175, 1200, 1217, 1223, 1263, 1282, 1286, 1292, 1296, 1305, 1310, 1338, 1355, 1369, 1370, 1376, 1380, 1408, 1412, 1422, 1423, 1459, 1461, 1467, 1474, 1479, 1482, 1493, 1500, 1501, 1511, 1516, 1520, 1524, 1551, 1598, 1606, 1710, 1735, 3023, 3027, 3027, 3028, 3029, 3034, 3039, 3045, 3094, 3096, 3098, 3104, 3109, 3110, 3112, 3112, 3120, 3122, 3174, 3237, 3256, 3273, 3471, 3557, 3626, 3682
Zero-point energy: 260.9 kcal/mol
Entropy at 298.15 K (vibrations below 60 cm^-1 counted as 60): 739.0 J/(mol K)
Rotational constants (GHz): 0.375, 0.136, 0.130

50
CC(C)CC(=O)[C@H](Cc1cc[nH]c1)[Si](C)(C)c1cnc(NN)nn1
C -1.559 -3.794 0.770
C -2.474 -3.181 1.823
C -3.915 -3.622 1.606
C -2.388 -1.649 1.822
C -0.979 -1.195 2.138
O -0.546 -1.285 3.273
C -0.140 -0.647 1.019
C 1.345 -1.010 1.192
C 2.214 -0.496 0.084
C 3.371 0.323 0.220
C 3.841 0.604 -1.041
N 3.015 -0.017 -1.935
C 2.026 -0.687 -1.267
Si -0.406 1.237 0.951
C -2.202 1.669 1.192
C 0.658 2.057 2.240
C 0.103 1.812 -0.763
C 1.150 2.689 -1.058
N 1.499 2.986 -2.301
C 0.777 2.358 -3.233
N 1.142 2.504 -4.544
N 1.956 3.574 -4.953
N -0.285 1.558 -3.025
N -0.614 1.290 -1.777
H -1.830 -3.440 -0.228
H -0.512 -3.543 0.945
H -1.643 -4.880 0.773
H -2.145 -3.517 2.809
H -3.996 -4.709 1.633
H -4.574 -3.213 2.371
H -4.276 -3.284 0.633
H -3.051 -1.252 2.592
H -2.711 -1.265 0.851
H -0.525 -1.031 0.069
H 1.429 -2.097 1.269
H 1.697 -0.619 2.146
H 3.810 0.657 1.146
H 4.684 1.185 -1.369
H 3.103 0.029 -2.933
H 1.261 -1.220 -1.804
H -2.814 1.242 0.397
H -2.580 1.312 2.152
H -2.327 2.752 1.164
H 0.437 3.123 2.311
H 1.719 1.939 2.019
H 0.465 1.606 3.215
H 1.718 3.165 -0.268
H 0.427 2.256 -5.206
H 1.732 4.390 -4.393
H 2.913 3.337 -4.725